# Computed isomers of C7H11N3O (isolated molecules, 298.15 K, machine-learned potential, ±2 kJ/mol)

isomer	enthalpy above the lowest of these (kJ/mol)
CC(C)C/C=C/C(=O)N=[N+]=[N-]	185.3
NCc1ccc(NO)cc1N	151.3
CN[C@]1(NC(C)=O)C[C@H]1C#N	86.7
CCc1cc(NC(C)=O)[nH]n1	0.0
CCOc1ncc(CC)nn1	129.5